Tautomers, calculated (isolated molecules, 298.15 K, ±2 kJ/mol):

| tautomer A | tautomer B | ΔH (A to B) (kJ/mol) | ΔG (A to B) (kJ/mol) |
| --- | --- | --- | --- |
| CC(O)=C1CC(C(=O)O)CO1 | CC(=O)C1CC(C(=O)O)CO1 | -32 | -30 |
| C=C(O)C1CC(=C(O)O)CO1 | CC(=O)C1CC(C(=O)O)CO1 | -148 | -146 |
| CC(O)=C1CC(=C(O)O)CO1 | CC(=O)C1CC(C(=O)O)CO1 | -139 | -134 |
| CC(=O)C1CC(=C(O)O)CO1 | CC(=O)C1CC(C(=O)O)CO1 | -107 | -102 |